# Computed bond dissociation enthalpy by substituent (isolated molecules, 298.15 K, machine-learned potential, ±0.6 kcal/mol)

substituent	molecule	product	bond dissociation enthalpy (kcal/mol)
acetyl	CC(=O)c1cccc(NC(=O)CC(N)=O)c1	CC(=O)c1cccc([NH])c1 + NC(=O)C[C]=O	87.6
carboxy	NC(=O)CC(=O)Nc1cccc(C(=O)O)c1	NC(=O)C[C]=O + [NH]c1cccc(C(=O)O)c1	87.6
acetoxy	CC(=O)Oc1cccc(NC(=O)CC(N)=O)c1	CC(=O)Oc1cccc([NH])c1 + NC(=O)C[C]=O	87.0
cyclopropyl	NC(=O)CC(=O)Nc1cccc(C2CC2)c1	NC(=O)C[C]=O + [NH]c1cccc(C2CC2)c1	87.0
ethyl	CCc1cccc(NC(=O)CC(N)=O)c1	CCc1cccc([NH])c1 + NC(=O)C[C]=O	86.7
formyl	NC(=O)CC(=O)Nc1cccc(C=O)c1	NC(=O)C[C]=O + [NH]c1cccc(C=O)c1	87.7
methyl	Cc1cccc(NC(=O)CC(N)=O)c1	Cc1cccc([NH])c1 + NC(=O)C[C]=O	86.5
isopropyl	CC(C)c1cccc(NC(=O)CC(N)=O)c1	CC(C)c1cccc([NH])c1 + NC(=O)C[C]=O	86.8
hydroxy	NC(=O)CC(=O)Nc1cccc(O)c1	NC(=O)C[C]=O + [NH]c1cccc(O)c1	87.2
mercapto	NC(=O)CC(=O)Nc1cccc(S)c1	NC(=O)C[C]=O + [NH]c1cccc(S)c1	87.4
bromo	NC(=O)CC(=O)Nc1cccc(Br)c1	NC(=O)C[C]=O + [NH]c1cccc(Br)c1	87.3
methylthio	CSc1cccc(NC(=O)CC(N)=O)c1	CSc1cccc([NH])c1 + NC(=O)C[C]=O	87.0
methoxy	COc1cccc(NC(=O)CC(N)=O)c1	COc1cccc([NH])c1 + NC(=O)C[C]=O	86.7
hydroxymethyl	NC(=O)CC(=O)Nc1cccc(CO)c1	NC(=O)C[C]=O + [NH]c1cccc(CO)c1	86.7
H	NC(=O)CC(=O)Nc1ccccc1	NC(=O)C[C]=O + [NH]c1ccccc1	86.7
methylsulfonyl	CS(=O)(=O)c1cccc(NC(=O)CC(N)=O)c1	CS(=O)(=O)c1cccc([NH])c1 + NC(=O)C[C]=O	88.2
nitro	NC(=O)CC(=O)Nc1cccc([N+](=O)[O-])c1	NC(=O)C[C]=O + [NH]c1cccc([N+](=O)[O-])c1	88.5
cyano	N#Cc1cccc(NC(=O)CC(N)=O)c1	N#Cc1cccc([NH])c1 + NC(=O)C[C]=O	88.4
vinyl	C=Cc1cccc(NC(=O)CC(N)=O)c1	C=Cc1cccc([NH])c1 + NC(=O)C[C]=O	87.0
ethynyl	C#Cc1cccc(NC(=O)CC(N)=O)c1	C#Cc1cccc([NH])c1 + NC(=O)C[C]=O	87.3